Calculated proton affinities of C=CC=C(C=O)CC#N (isolated molecules, 298.15 K, ±0.02 eV)

ion formed	atom	proton affinity (eV)
C=CC=C(C=[OH+])CC#N	O	8.397
C=CC=C(C=O)CC#[NH+]	N	8.386